**Geometry and vibrations of C=CC/C=C\O[C@H](C=C)c1ccc(N)cc1, C14H17NO (calculated, isolated molecules, Å, at the energy minimum)**

33
C=CC/C=C\O[C@H](C=C)c1ccc(N)cc1 C14H17NO
C -0.83 -1.48 2.98
C -1.03 -2.65 2.39
C -1.76 -2.87 1.09
C -2.47 -1.66 0.58
C -2.07 -0.95 -0.48
O -0.99 -1.32 -1.23
C -0.38 -0.24 -1.94
C 0.60 -0.88 -2.88
C 1.87 -0.52 -3.01
C 0.22 0.77 -1.01
C 0.20 2.13 -1.32
C 0.79 3.07 -0.48
C 1.40 2.67 0.70
N 1.93 3.61 1.59
C 1.40 1.31 1.03
C 0.82 0.38 0.18
H -0.28 -1.41 3.91
H -1.20 -0.56 2.55
H -0.63 -3.55 2.86
H -2.48 -3.68 1.24
H -1.05 -3.22 0.34
H -3.35 -1.31 1.10
H -2.59 -0.06 -0.82
H -1.16 0.25 -2.54
H 0.19 -1.69 -3.47
H 2.30 0.28 -2.42
H 2.52 -1.02 -3.72
H -0.28 2.46 -2.24
H 0.76 4.12 -0.75
H 2.22 4.47 1.15
H 2.64 3.25 2.19
H 1.86 0.99 1.96
H 0.83 -0.67 0.45

Frequencies (harmonic, cm-1): 18, 32, 46, 55, 73, 98, 124, 172, 176, 184, 226, 260, 282, 340, 368, 382, 413, 420, 427, 487, 542, 547, 572, 625, 631, 640, 649, 721, 745, 763, 808, 831, 847, 861, 895, 934, 940, 950, 955, 956, 978, 984, 999, 1020, 1024, 1032, 1065, 1093, 1098, 1110, 1139, 1144, 1195, 1234, 1240, 1286, 1305, 1309, 1325, 1326, 1339, 1350, 1355, 1383, 1434, 1449, 1451, 1471, 1482, 1559, 1635, 1657, 1675, 1689, 1694, 1724, 2973, 3027, 3071, 3140, 3149, 3150, 3152, 3163, 3167, 3170, 3181, 3191, 3197, 3237, 3243, 3565, 3667
Zero-point energy: 727.9 kJ/mol
Entropy at 298.15 K (vibrations below 60 cm^-1 counted as 60): 539.1 J/(mol K)
Rotational constants (GHz): 0.638, 0.393, 0.284